Conformers (calculated, gas phase, atoms numbered as in the SMILES, hydrogens last, ±0.4 kJ/mol)

O=C(O)CC(=O)[N+](=O)[O-]

| conformer | shape | ΔE (kJ/mol) |
| --- | --- | --- |
| 1 | O1-C2-O3-H10 0°; O1-C2-C4-C5 -17°; C2-C4-C5-O6 118°; C4-C5-N7-O8 169° | 0.0 |
| 2 | O1-C2-O3-H10 2°; O1-C2-C4-C5 -158°; C2-C4-C5-O6 -121°; C4-C5-N7-O8 5° | 2.1 |
| 3 | O1-C2-O3-H10 2°; O1-C2-C4-C5 -100°; C2-C4-C5-O6 1°; C4-C5-N7-O8 -175° | 5.5 |
| 4 | O1-C2-O3-H10 -180°; O1-C2-C4-C5 180°; C2-C4-C5-O6 0°; C4-C5-N7-O8 0°; hydrogen bond O3-H···O6 1.86 Å | 18.7 |

C[C@H](C=O)N(C)C

| conformer | shape | ΔE (kJ/mol) |
| --- | --- | --- |
| 1 | C1-C2-C3-O4 9°; C1-C2-N5-C6 54° | 0.0 |
| 2 | C1-C2-C3-O4 96°; C1-C2-N5-C6 -55° | 0.5 |
| 3 | C1-C2-C3-O4 -124°; C1-C2-N5-C6 -169° | 6.6 |
| 4 | C1-C2-C3-O4 -116°; C1-C2-N5-C6 -175° | 8.0 |
| 5 | C1-C2-C3-O4 5°; C1-C2-N5-C6 -159° | 8.9 |

N#Cc1ccc(/C=N/OC(=O)CC(N)=O)cc1

| conformer | shape | ΔE (kJ/mol) |
| --- | --- | --- |
| 1 | C5-C6-C7-N8 180°; C7-N8-O9-C10 178°; N8-O9-C10-O11 -3°; O9-C10-C12-C13 144°; C10-C12-C13-N14 32°; hydrogen bond N14-H···O11 2.02 Å | 0.0 |
| 2 | C5-C6-C7-N8 -178°; C7-N8-O9-C10 -172°; N8-O9-C10-O11 4°; O9-C10-C12-C13 -138°; C10-C12-C13-N14 -35°; hydrogen bond N14-H···O11 2.04 Å | 0.1 |
| 3 | C5-C6-C7-N8 -172°; C7-N8-O9-C10 177°; N8-O9-C10-O11 -171°; O9-C10-C12-C13 -73°; C10-C12-C13-N14 -43° | 3.5 |
| 4 | C5-C6-C7-N8 2°; C7-N8-O9-C10 -179°; N8-O9-C10-O11 -179°; O9-C10-C12-C13 177°; C10-C12-C13-N14 8°; hydrogen bond N14-H···O11 1.95 Å | 4.0 |